# Bond lengths and angles (computed, gas phase, atoms numbered as in the SMILES, hydrogens last)

## CCO[C@@]1(CC)NCCN1C[C@@H]1CC[C@H](NC(C)=O)[C@H](C(C)C)C1

bond: length (Å)
C1-C2: 1.514
C2-O3: 1.423
O3-C4: 1.437
C4-C5: 1.523
C5-C6: 1.522
C4-N7: 1.447
N7-C8: 1.472
C8-C9: 1.519
C9-N10: 1.459
N10-C11: 1.464
C11-C12: 1.528
C12-C13: 1.525
C13-C14: 1.522
C14-C15: 1.528
C15-N16: 1.455
N16-C17: 1.358
C17-C18: 1.510
C17=O19: 1.220
C15-C20: 1.535
C20-C21: 1.536
C21-C22: 1.527
C21-C23: 1.527
C20-C24: 1.531
N10-C4: 1.457
C24-C12: 1.528
C1-H25: 1.089
C1-H26: 1.089
C1-H27: 1.091
C2-H28: 1.091
C2-H29: 1.088
C5-H30: 1.090
C5-H31: 1.092
C6-H32: 1.088
C6-H33: 1.089
C6-H34: 1.090
N7-H35: 1.008
C8-H36: 1.091
C8-H37: 1.090
C9-H38: 1.087
C9-H39: 1.098
C11-H40: 1.090
C11-H41: 1.096
C12-H42: 1.097
C13-H43: 1.093
C13-H44: 1.094
C14-H45: 1.094
C14-H46: 1.091
C15-H47: 1.087
N16-H48: 1.004
C18-H49: 1.088
C18-H50: 1.087
C18-H51: 1.088
C20-H52: 1.098
C21-H53: 1.095
C22-H54: 1.093
C22-H55: 1.089
C22-H56: 1.090
C23-H57: 1.088
C23-H58: 1.092
C23-H59: 1.090
C24-H60: 1.091
C24-H61: 1.096

angle: value (degrees)
C1-C2-O3: 111.2
C2-O3-C4: 118.9
O3-C4-C5: 109.4
O3-C4-N7: 111.4
O3-C4-N10: 107.4
C5-C4-N7: 112.6
C5-C4-N10: 111.1
N7-C4-N10: 104.8
C4-C5-C6: 114.6
C4-N7-C8: 108.4
N7-C8-C9: 103.2
C8-C9-N10: 101.9
C9-N10-C11: 114.2
C9-N10-C4: 103.8

## CC(=O)OCC(=O)S

bond: length (Å)
C1-C2: 1.495
C2=O3: 1.200
C2-O4: 1.362
O4-C5: 1.419
C5-C6: 1.518
C6=O7: 1.200
C6-S8: 1.784
C1-H9: 1.084
C1-H10: 1.087
C1-H11: 1.089
C5-H12: 1.087
C5-H13: 1.087
S8-H14: 1.338

angle: value (degrees)
C1-C2-O3: 126.5
C1-C2-O4: 110.6
O3-C2-O4: 122.9
C2-O4-C5: 114.9
O4-C5-C6: 112.6
C5-C6-O7: 121.7
C5-C6-S8: 114.2
O7-C6-S8: 124.1

## O=[N+]([O-])c1cnco1

bond: length (Å)
O1=N2: 1.219
N2-O3: 1.224
N2-C4: 1.429
C4:C5: 1.351
C5:N6: 1.384
N6:C7: 1.292
C7:O8: 1.351
O8:C4: 1.350
C5-H9: 1.073
C7-H10: 1.075

angle: value (degrees)
O1-N2-O3: 126.6
O1-N2-C4: 117.9
O3-N2-C4: 115.4
N2-C4-C5: 131.8
N2-C4-O8: 118.2
C5-C4-O8: 110.0
C4-C5-N6: 107.6
C5-N6-C7: 104.3
N6-C7-O8: 115.2
C7-O8-C4: 102.9

## OCCc1ccccn1 (2-(2-hydroxyethyl)pyridine)

bond: length (Å)
O1-C2: 1.411
C2-C3: 1.525
C3-C4: 1.505
C4:C5: 1.395
C5:C6: 1.386
C6:C7: 1.389
C7:C8: 1.387
C8:N9: 1.336
N9:C4: 1.341
O1-H10: 0.967
C2-H11: 1.089
C2-H12: 1.096
C3-H13: 1.091
C3-H14: 1.093
C5-H15: 1.081
C6-H16: 1.081
C7-H17: 1.080
C8-H18: 1.082

angle: value (degrees)
O1-C2-C3: 112.5
C2-C3-C4: 113.2
C3-C4-C5: 121.3
C3-C4-N9: 117.0
C5-C4-N9: 121.7
C4-C5-C6: 119.4
C5-C6-C7: 118.8
C6-C7-C8: 118.1
C7-C8-N9: 123.5
C8-N9-C4: 118.4

## FC(F)c1ccc(CSc2ncnnc2OC(F)(F)F)cn1

bond: length (Å)
F1-C2: 1.360
C2-F3: 1.359
C2-C4: 1.501
C4:C5: 1.392
C5:C6: 1.383
C6:C7: 1.394
C7-C8: 1.500
C8-S9: 1.813
S9-C10: 1.739
C10:N11: 1.313
N11:C12: 1.349
C12:N13: 1.315
N13:N14: 1.350
N14:C15: 1.298
C15-O16: 1.364
O16-C17: 1.372
C17-F18: 1.319
C17-F19: 1.320
C17-F20: 1.320
C7:C21: 1.391
C21:N22: 1.336
N22:C4: 1.330
C15:C10: 1.418
C2-H23: 1.087
C5-H24: 1.080
C6-H25: 1.082
C8-H26: 1.087
C8-H27: 1.090
C12-H28: 1.080
C21-H29: 1.082

angle: value (degrees)
F1-C2-F3: 106.4
F1-C2-C4: 110.0
F3-C2-C4: 110.3
C2-C4-C5: 120.5
C2-C4-N22: 115.6
C5-C4-N22: 123.9
C4-C5-C6: 118.1
C5-C6-C7: 119.2
C6-C7-C8: 121.6
C6-C7-C21: 117.9
C8-C7-C21: 120.5
C7-C8-S9: 113.4
C8-S9-C10: 99.7
S9-C10-N11: 122.5

## O=C(N[C@@H]1CNC[C@@H](Cl)C1)[C@@H]1CCCCSCC1

bond: length (Å)
O1=C2: 1.219
C2-N3: 1.366
N3-C4: 1.454
C4-C5: 1.531
C5-N6: 1.455
N6-C7: 1.455
C7-C8: 1.523
C8-Cl9: 1.791
C8-C10: 1.517
C2-C11: 1.519
C11-C12: 1.536
C12-C13: 1.527
C13-C14: 1.532
C14-C15: 1.532
C15-S16: 1.826
S16-C17: 1.807
C17-C18: 1.519
C10-C4: 1.535
C18-C11: 1.533
N3-H19: 1.008
C4-H20: 1.091
C5-H21: 1.092
C5-H22: 1.089
N6-H23: 1.011
C7-H24: 1.088
C7-H25: 1.093
C8-H26: 1.089
C10-H27: 1.093
C10-H28: 1.091
C11-H29: 1.089
C12-H30: 1.089
C12-H31: 1.093
C13-H32: 1.095
C13-H33: 1.092
C14-H34: 1.092
C14-H35: 1.092
C15-H36: 1.090
C15-H37: 1.089
C17-H38: 1.090
C17-H39: 1.089
C18-H40: 1.092
C18-H41: 1.094

angle: value (degrees)
O1-C2-N3: 120.8
O1-C2-C11: 122.6
N3-C2-C11: 116.5
C2-N3-C4: 127.8
N3-C4-C5: 109.4
N3-C4-C10: 112.4
C5-C4-C10: 109.3
C4-C5-N6: 114.6
C5-N6-C7: 112.7
N6-C7-C8: 112.3
C7-C8-Cl9: 109.5
C7-C8-C10: 110.9
Cl9-C8-C10: 109.9
C8-C10-C4: 110.3